Reaction enthalpies from bond strengths, computed (isolated molecules, 298.15 K, bond dissociation enthalpies in kJ/mol, ±2 kJ/mol)

C#CCC(N)CC(N)=O + hydrogen chloride, Cl → NCl + C#CCCCC(N)=O
Broken: N-C in C#CCC(N)CC(N)=O 374.1, Cl-H in hydrogen chloride, Cl 431.1
Formed: N-Cl in NCl 256.4, C-H in C#CCCCC(N)=O 420.2
ΔH = 805.2 - 676.6 = 128.6 kJ/mol

O=C1NC(=O)C(CF)C1[SiH3] + hydrogen chloride, Cl → O=C1NC(=O)C([SiH3])(Cl)C1CF + hydrogen, [H][H]
Broken: C-H in O=C1NC(=O)C(CF)C1[SiH3] 388.4, Cl-H in hydrogen chloride, Cl 431.1
Formed: C-Cl in O=C1NC(=O)C([SiH3])(Cl)C1CF 298.3, H-H in hydrogen, [H][H] 435.4
ΔH = 819.5 - 733.7 = 85.8 kJ/mol